Geometry (computed, isolated molecules, Å, at the energy minimum):

43
C17H19N3O3S
O 3.719 2.565 2.326
H -3.262 0.260 -2.428
H 0.668 0.100 0.971
C -4.343 -2.777 1.127
H -4.277 -3.956 -0.664
H -3.800 1.395 -1.198
H 0.305 2.960 -0.161
H -4.622 -3.606 1.762
H -4.333 -1.346 2.729
O 5.611 -1.115 1.241
H 0.779 1.207 -1.895
C 0.620 0.364 -1.217
N 4.399 -1.920 1.224
C 0.591 2.255 0.606
H -0.949 -0.456 -2.420
N -1.778 0.950 -1.151
C 2.022 1.757 0.498
H -3.699 0.547 1.283
C -4.149 -2.973 -0.234
O 1.848 1.057 2.980
H -1.690 1.266 -0.192
H 5.957 0.895 1.580
C -4.179 -1.506 1.671
C 1.595 -0.757 -1.557
C 3.874 0.123 1.676
C -3.162 0.529 -1.374
H 2.626 -0.410 -1.491
C -0.816 -0.117 -1.389
H 1.475 -1.595 -0.869
H -0.978 -0.993 -0.744
H 0.226 2.444 1.604
C -3.820 -0.441 0.854
C 0.840 0.842 0.198
H 4.291 2.928 -2.181
C 2.888 2.218 -0.547
S 2.837 1.480 2.041
H -3.633 -2.058 -2.108
C 5.220 0.115 1.517
C -3.616 -0.627 -0.514
H 1.424 -1.121 -2.570
C -3.787 -1.902 -1.047
C 3.639 2.586 -1.416
N 3.437 -1.167 1.476
SMILES: C#C[C@@]1(S(=O)(=O)c2conn2)C[C@H]1[C@@H](C)CNCc1ccccc1